Relaxed molecules: calculated positions (Å); atoms in no particular order

21
C7H10O3S
H 1.603 -2.907 -1.085
C 0.703 -0.482 -0.059
H -0.193 -0.648 -0.658
C -2.764 2.193 0.100
C 1.026 -3.025 -0.169
H -3.489 2.480 -0.658
H 1.399 -3.866 0.405
C 1.779 -0.062 -1.060
H -0.264 2.506 1.527
H 1.036 0.528 1.844
H -2.952 1.182 0.455
S -1.149 2.227 -0.693
H -0.014 -3.200 -0.451
H 1.527 0.849 -1.625
H -2.775 2.907 0.920
C 0.492 0.643 0.914
O -1.134 1.116 -1.677
C 1.114 -1.770 0.649
O 1.477 -1.766 1.803
O 2.815 -0.652 -1.229
C -0.235 1.750 0.750

SMILES: CC(=O)[C@H](C=O)/C=C\[S@](C)=O

29
C8H18N2O
H 1.683 -3.391 -0.736
H -0.304 -1.347 -1.212
H 3.134 -2.388 -0.648
H 1.671 0.352 -1.042
O -1.122 -0.552 1.848
H -1.682 3.582 -2.159
C 2.059 -2.371 -0.833
C -1.813 2.938 -0.214
H 1.319 -2.935 1.720
C 1.655 -1.907 1.578
H 2.968 0.008 0.106
C -0.151 -1.491 -0.140
C -0.956 -0.474 0.639
H -2.351 3.767 0.254
H -1.303 0.588 -1.089
H 2.730 -1.871 1.765
C 1.362 -1.438 0.154
C -2.186 1.647 0.490
N -2.073 2.802 -1.649
H -3.266 1.483 0.413
H 1.898 -2.046 -1.863
H -0.530 -2.479 0.122
H -1.936 1.687 1.547
H -3.070 2.809 -1.826
C 1.887 -0.017 -0.037
H 1.437 0.669 0.682
H 1.146 -1.285 2.311
H -0.746 3.116 -0.084
N -1.462 0.545 -0.098

SMILES: CC(C)(C)CC(=O)NCCN

14
C4H8O2
H 0.995 -0.701 -1.687
O -0.085 0.797 -0.958
C -2.007 0.454 0.471
C -1.218 1.189 -0.310
O 0.611 -1.056 0.296
H -2.887 0.920 0.884
H 1.733 0.589 0.881
C 0.204 -0.582 -0.943
H 2.094 -0.967 1.661
H -1.422 2.230 -0.518
H -1.794 -0.571 0.728
H 2.624 -0.667 -0.010
C 1.835 -0.484 0.724
H -0.685 -1.150 -1.216

SMILES: C=COCOC

30
C9H18N2O
C -1.753 0.824 1.527
H 3.744 -1.198 -1.606
C 2.040 0.631 -0.858
H -3.552 3.321 -0.113
H -2.015 1.094 2.550
N -0.361 0.389 1.537
C 1.419 -1.019 0.768
C -0.025 -0.601 0.821
H -0.426 -3.261 0.332
H 2.438 0.765 -1.862
H 1.516 -2.082 0.999
H 4.006 -0.916 0.126
H -1.613 2.532 -1.511
H -1.328 2.891 0.939
C -1.906 2.028 0.636
H -4.030 1.591 0.186
N 1.992 -0.791 -0.552
H 1.939 -0.453 1.552
C 3.325 -1.362 -0.615
H -1.408 -2.857 -1.085
C -0.567 -2.544 -0.476
C -3.235 2.296 -0.006
C -2.073 1.821 -0.841
H 2.675 1.182 -0.149
H 3.276 -2.435 -0.434
H -2.092 0.801 -1.193
H 0.331 -2.476 -1.086
H -2.435 0.039 1.192
H 1.039 1.057 -0.819
O -0.924 -1.263 0.041

SMILES: CO/C(CN(C)C)=N\CC1CC1